Reaction energies, calculated (gas phase, 298.15 K, from a machine-learned potential, ±0.02 eV)

reaction,ΔH (eV)
CC#CCN=NC + C -> C#CC + CCN=NC,0.133
CC#CCN=NC + [H][H] -> CC=CCN=NC,-1.738
O=CC(=O)C(F)F + O -> O=C(C(O)O)C(F)F,-0.528
O=CC(=O)C(F)F + CO -> COC(O)C(=O)C(F)F,-0.763
CC(CC(N)=O)C(=O)O + C -> CCC(=O)O + CCC(N)=O,0.194
CC(CC(N)=O)C(=O)O + CO -> COC(=O)C(C)CC(N)=O + O,-0.226